# Geometry and vibrations, calculated (gas phase, Å, at the energy minimum)

## NCNS(=O)(=O)C1CNC1, C4H11N3O2S

Harmonic vibrations (cm^-1): 70, 105, 117, 169, 186, 202, 238, 296, 337, 379, 401, 433, 515, 522, 558, 698, 707, 837, 860, 897, 918, 972, 987, 1028, 1038, 1059, 1064, 1105, 1121, 1143, 1173, 1200, 1222, 1236, 1284, 1317, 1354, 1378, 1383, 1391, 1422, 1460, 1508, 1517, 1536, 1700, 3051, 3054, 3080, 3104, 3107, 3126, 3134, 3448, 3550, 3580, 3623
Zero-point energy: 4.767 eV
Entropy at 298.15 K (vibrations below 60 cm^-1 counted as 60): 417.7 J/(mol K)
Rotational constants (GHz): 1.400, 1.229, 0.860

21
NCNS(=O)(=O)C1CNC1 C4H11N3O2S
N -0.252 0.646 2.345
C -0.382 -0.737 1.974
N -1.085 -1.000 0.712
S -0.413 -1.584 -0.631
O -1.497 -1.974 -1.477
O 0.620 -2.493 -0.248
C 0.409 -0.256 -1.476
C -0.341 1.086 -1.519
N 0.595 1.627 -0.502
C 1.511 0.473 -0.689
H -1.135 1.020 2.663
H 0.054 1.201 1.550
H 0.596 -1.199 1.866
H -0.907 -1.264 2.769
H -2.042 -0.705 0.606
H 0.697 -0.689 -2.430
H -0.270 1.563 -2.497
H -1.383 1.072 -1.202
H 0.999 2.521 -0.742
H 1.843 0.008 0.239
H 2.381 0.683 -1.311

## COCCC(=O)/C=C(\O)CCl, C7H11ClO3

Harmonic vibrations (cm^-1): 32, 59, 72, 80, 111, 140, 149, 164, 234, 250, 294, 355, 426, 487, 508, 525, 614, 739, 796, 817, 823, 934, 946, 946, 965, 1004, 1081, 1091, 1148, 1175, 1185, 1204, 1207, 1228, 1244, 1297, 1311, 1353, 1412, 1428, 1461, 1468, 1478, 1487, 1500, 1515, 1531, 1656, 1703, 2996, 3004, 3038, 3046, 3054, 3088, 3091, 3142, 3147, 3186, 3243
Zero-point energy: 4.815 eV
Entropy at 298.15 K (vibrations below 60 cm^-1 counted as 60): 472.1 J/(mol K)
Rotational constants (GHz): 2.200, 0.318, 0.280

22
COCCC(=O)/C=C(\O)CCl C7H11ClO3
C 2.375 -3.302 -1.631
O 2.271 -2.048 -0.998
C 0.924 -1.660 -0.839
C 0.924 -0.317 -0.150
C -0.457 0.225 0.097
O -1.456 -0.415 -0.255
C -0.564 1.509 0.758
C -1.784 2.043 1.009
O -2.923 1.447 0.677
C -2.058 3.353 1.681
Cl -0.604 4.233 2.176
H 3.431 -3.536 -1.716
H 1.878 -4.082 -1.047
H 1.929 -3.278 -2.631
H 0.379 -2.399 -0.242
H 0.425 -1.595 -1.812
H 1.482 0.411 -0.744
H 1.446 -0.387 0.807
H 0.325 2.041 1.053
H -2.661 0.594 0.240
H -2.661 3.175 2.568
H -2.620 3.988 1.002

## CO[C@@H]1CCO[C@@H]1CCC[C@@H]1CCN(C(F)F)[C@H](N)S1, C13H24F2N2O2S

Harmonic vibrations (cm^-1): 16, 31, 35, 57, 65, 78, 84, 104, 123, 161, 165, 180, 199, 218, 228, 239, 265, 290, 311, 330, 338, 353, 372, 393, 421, 434, 452, 509, 521, 542, 582, 618, 659, 666, 700, 724, 734, 779, 815, 842, 876, 884, 891, 919, 924, 950, 959, 984, 1002, 1012, 1021, 1030, 1056, 1061, 1085, 1094, 1109, 1121, 1127, 1137, 1140, 1160, 1172, 1185, 1196, 1204, 1212, 1224, 1239, 1250, 1258, 1282, 1301, 1305, 1311, 1322, 1325, 1335, 1343, 1352, 1363, 1366, 1378, 1382, 1396, 1407, 1408, 1413, 1421, 1449, 1459, 1478, 1482, 1484, 1485, 1490, 1499, 1502, 1503, 1517, 1531, 1628, 2973, 2994, 3009, 3017, 3021, 3032, 3035, 3036, 3044, 3051, 3052, 3061, 3064, 3078, 3099, 3106, 3111, 3123, 3123, 3132, 3136, 3136, 3487, 3590
Zero-point energy: 10.324 eV
Entropy at 298.15 K (vibrations below 60 cm^-1 counted as 60): 625.1 J/(mol K)
Rotational constants (GHz): 0.623, 0.154, 0.143

44
CO[C@@H]1CCO[C@@H]1CCC[C@@H]1CCN(C(F)F)[C@H](N)S1 C13H24F2N2O2S
C -0.012 2.431 1.675
O -0.115 2.607 0.281
C 1.025 2.129 -0.409
C 2.154 3.155 -0.404
C 1.679 4.122 -1.475
O 1.019 3.318 -2.450
C 0.711 2.031 -1.901
C -0.704 1.657 -2.300
C -1.046 0.181 -2.107
C -1.292 -0.229 -0.662
C -1.677 -1.698 -0.503
C -2.127 -2.047 0.915
C -0.997 -2.016 1.940
N 0.076 -2.975 1.671
C -0.095 -4.268 2.166
F -1.251 -4.886 1.756
F -0.193 -4.237 3.520
C 0.725 -2.856 0.392
N 1.512 -1.633 0.400
S -0.389 -2.871 -1.056
H 0.808 3.014 2.104
H -0.948 2.769 2.111
H 0.144 1.376 1.924
H 1.326 1.161 0.003
H 3.086 2.675 -0.703
H 2.299 3.624 0.567
H 0.971 4.843 -1.060
H 2.489 4.661 -1.963
H 1.405 1.300 -2.337
H -1.406 2.292 -1.759
H -0.790 1.906 -3.358
H -1.946 -0.044 -2.686
H -0.250 -0.437 -2.531
H -2.113 0.374 -0.259
H -0.418 -0.023 -0.049
H -2.500 -1.920 -1.187
H -2.590 -3.032 0.917
H -2.881 -1.319 1.222
H -0.543 -1.028 1.975
H -1.384 -2.235 2.933
H 0.735 -4.911 1.882
H 1.325 -3.760 0.247
H 1.910 -1.481 -0.518
H 2.265 -1.720 1.073

## CO[C@@H]1CCO[C@H]1CCC[C@@H]1CCN(C(F)F)[C@H](N)S1, C13H24F2N2O2S

Harmonic vibrations (cm^-1): 16, 22, 31, 39, 74, 80, 93, 97, 130, 137, 146, 182, 197, 203, 220, 239, 278, 282, 287, 312, 321, 345, 374, 389, 411, 438, 462, 478, 505, 543, 580, 630, 650, 671, 713, 733, 749, 763, 819, 844, 869, 896, 902, 918, 930, 947, 974, 983, 1013, 1017, 1034, 1052, 1067, 1081, 1086, 1096, 1120, 1129, 1132, 1138, 1144, 1153, 1181, 1184, 1188, 1202, 1209, 1218, 1234, 1247, 1264, 1270, 1291, 1292, 1307, 1321, 1323, 1335, 1344, 1351, 1355, 1362, 1383, 1393, 1397, 1401, 1409, 1417, 1419, 1428, 1441, 1472, 1477, 1480, 1482, 1487, 1502, 1509, 1510, 1517, 1526, 1650, 2985, 2994, 3002, 3010, 3012, 3017, 3020, 3023, 3026, 3030, 3036, 3051, 3053, 3064, 3072, 3089, 3091, 3119, 3127, 3140, 3140, 3206, 3502, 3603
Zero-point energy: 10.313 eV
Entropy at 298.15 K (vibrations below 60 cm^-1 counted as 60): 630.2 J/(mol K)
Rotational constants (GHz): 0.767, 0.100, 0.097

44
CO[C@@H]1CCO[C@H]1CCC[C@@H]1CCN(C(F)F)[C@H](N)S1 C13H24F2N2O2S
C -1.167 -0.447 -5.357
O -2.273 -0.195 -4.522
C -1.896 0.016 -3.172
C -3.166 0.044 -2.337
C -3.543 1.513 -2.409
O -2.300 2.191 -2.280
C -1.300 1.426 -2.956
C -0.018 1.474 -2.143
C -0.145 0.872 -0.750
C 1.153 0.986 0.036
C 1.060 0.487 1.472
C 2.353 0.697 2.238
C 2.266 0.205 3.670
N 2.108 -1.252 3.747
C 2.382 -1.748 5.042
F 1.632 -1.120 6.013
F 3.671 -1.485 5.363
C 0.829 -1.713 3.222
N 0.728 -3.143 3.362
S 0.656 -1.285 1.453
H -1.552 -0.622 -6.357
H -0.618 -1.332 -5.021
H -0.475 0.400 -5.388
H -1.200 -0.772 -2.867
H -2.941 -0.229 -1.306
H -3.916 -0.633 -2.739
H -4.189 1.851 -1.603
H -4.010 1.747 -3.371
H -1.124 1.871 -3.941
H 0.767 0.959 -2.704
H 0.288 2.520 -2.056
H -0.437 -0.179 -0.820
H -0.945 1.385 -0.212
H 1.459 2.036 0.073
H 1.952 0.442 -0.475
H 0.245 1.011 1.981
H 3.169 0.187 1.723
H 2.579 1.767 2.257
H 1.433 0.707 4.179
H 3.178 0.459 4.204
H 2.189 -2.809 5.113
H -0.005 -1.253 3.764
H -0.218 -3.444 3.179
H 1.340 -3.597 2.694

## C/N=C(\CC(C)(C)C)c1ccc(N)cc1, C13H20N2

Harmonic vibrations (cm^-1): 36, 40, 59, 107, 128, 156, 172, 228, 244, 250, 273, 287, 300, 312, 327, 355, 367, 386, 401, 416, 425, 457, 486, 515, 576, 618, 634, 652, 730, 756, 780, 826, 844, 851, 895, 931, 950, 954, 955, 961, 980, 984, 1031, 1052, 1070, 1085, 1106, 1126, 1145, 1153, 1182, 1201, 1234, 1276, 1303, 1310, 1325, 1332, 1347, 1360, 1401, 1405, 1430, 1438, 1463, 1481, 1485, 1489, 1494, 1499, 1509, 1512, 1520, 1527, 1557, 1625, 1653, 1670, 1684, 3021, 3022, 3025, 3029, 3061, 3090, 3097, 3098, 3099, 3101, 3104, 3106, 3109, 3117, 3171, 3171, 3200, 3209, 3568, 3671
Zero-point energy: 8.379 eV
Entropy at 298.15 K (vibrations below 60 cm^-1 counted as 60): 520.3 J/(mol K)
Rotational constants (GHz): 1.033, 0.356, 0.301

35
C/N=C(\CC(C)(C)C)c1ccc(N)cc1 C13H20N2
C -0.099 -1.692 2.950
N 0.620 -0.749 2.123
C 0.464 -0.689 0.854
C -0.469 -1.547 0.026
C -1.856 -0.926 -0.261
C -2.648 -1.943 -1.082
C -2.603 -0.644 1.041
C -1.739 0.371 -1.059
C 1.265 0.351 0.149
C 1.667 0.230 -1.181
C 2.425 1.215 -1.801
C 2.792 2.367 -1.108
N 3.487 3.395 -1.746
C 2.392 2.499 0.226
C 1.651 1.505 0.840
H -0.676 -2.452 2.421
H 0.621 -2.188 3.600
H -0.781 -1.137 3.595
H -0.623 -2.507 0.517
H 0.001 -1.769 -0.933
H -3.645 -1.562 -1.305
H -2.147 -2.152 -2.029
H -2.757 -2.884 -0.540
H -3.580 -0.210 0.822
H -2.763 -1.560 1.612
H -2.054 0.059 1.667
H -1.227 1.149 -0.494
H -1.188 0.216 -1.988
H -2.736 0.735 -1.313
H 1.408 -0.648 -1.756
H 2.728 1.092 -2.833
H 4.034 3.098 -2.536
H 4.022 3.980 -1.127
H 2.662 3.391 0.776
H 1.355 1.606 1.874

## CC(=O)N/C=C\[C@@H]1C[C@@H]1CO, C8H13NO2

Harmonic vibrations (cm^-1): 26, 33, 62, 92, 122, 166, 187, 210, 260, 292, 316, 403, 441, 464, 557, 603, 614, 661, 693, 751, 796, 820, 860, 961, 982, 1004, 1008, 1029, 1040, 1052, 1060, 1070, 1116, 1140, 1167, 1174, 1225, 1262, 1273, 1287, 1305, 1362, 1399, 1406, 1433, 1472, 1484, 1496, 1508, 1521, 1553, 1713, 1762, 3021, 3056, 3066, 3133, 3138, 3139, 3149, 3167, 3175, 3221, 3233, 3562, 3848
Zero-point energy: 5.555 eV
Entropy at 298.15 K (vibrations below 60 cm^-1 counted as 60): 458.3 J/(mol K)
Rotational constants (GHz): 1.865, 0.675, 0.536

24
CC(=O)N/C=C\[C@@H]1C[C@@H]1CO C8H13NO2
C 1.816 -0.134 2.927
C 1.095 -1.224 2.174
O 1.224 -2.401 2.453
N 0.286 -0.787 1.159
C -0.325 -1.674 0.280
C -1.202 -1.318 -0.666
C -1.774 0.042 -0.854
C -1.938 0.587 -2.246
C -0.978 1.251 -1.305
C 0.489 1.188 -1.577
O 1.164 1.572 -0.373
H 1.548 0.864 2.588
H 1.588 -0.235 3.985
H 2.887 -0.282 2.804
H 0.327 0.189 0.904
H -0.028 -2.702 0.428
H -1.585 -2.108 -1.298
H -2.578 0.285 -0.169
H -2.846 1.109 -2.504
H -1.509 -0.008 -3.041
H -1.296 2.197 -0.887
H 0.750 1.879 -2.381
H 0.776 0.176 -1.874
H 2.110 1.533 -0.529